## Electron affinities of radicals (computed, isolated molecules, 298.15 K, ±0.5 kcal/mol)

radical: anion; electron affinity (kcal/mol)
COC(=O)[CH]SCCO: COC(=O)[CH-]SCCO; 53.4
COC(=O)CSCC[O]: COC(=O)CSCC[O-]; 55.2
O=[N+]([O-])C1C[N]C2CCC2C1: O=[N+]([O-])C1C[N-]C2CCC2C1; 37.7
[CH2]C(=O)NCC(=O)c1cccc(S)c1: [CH2-]C(=O)NCC(=O)c1cccc(S)c1; 45.7
CC(=O)[N]CC(=O)c1cccc(S)c1: CC(=O)[N-]CC(=O)c1cccc(S)c1; 76.8
CC(=O)N[CH]C(=O)c1cccc(S)c1: CC(=O)N[CH-]C(=O)c1cccc(S)c1; 50.6
CC(=O)NCC(=O)c1cccc([S])c1: CC(=O)NCC(=O)c1cccc([S-])c1; 65.2
[C]#Cc1cncc(NC(C)=O)c1: [C-]#Cc1cncc(NC(C)=O)c1; 80.3
C#Cc1cncc([N]C(C)=O)c1: C#Cc1cncc([N-]C(C)=O)c1; 72.1
C#Cc1cncc(NC([CH2])=O)c1: C#Cc1cncc(NC([CH2-])=O)c1; 51.2